Bond dissociation enthalpy by substituent (computed, gas phase, 298.15 K, ±0.5 kcal/mol):

substituent	molecule	product	bond dissociation enthalpy (kcal/mol)
carbamoyl	CN1CCC(C(N)=O)CC1=O	CN1CCC(C(N)=O)[CH]C1=O + [H]	93.9
carboxy	CN1CCC(C(=O)O)CC1=O	CN1CCC(C(=O)O)[CH]C1=O + [H]	94.7
fluoro	CN1CCC(F)CC1=O	CN1CCC(F)[CH]C1=O + [H]	96.3
methoxy	COC1CCN(C)C(=O)C1	COC1[CH]C(=O)N(C)CC1 + [H]	96.0
formyl	CN1CCC(C=O)CC1=O	CN1CCC(C=O)[CH]C1=O + [H]	94.1